Bonds broken and formed (calculated, gas phase, 298.15 K, bond dissociation enthalpies in kJ/mol, machine-learned potential, ±2 kJ/mol)

COc1cscc1C=O + C → Cc1cscc1C=O + CO
Broken: C-O in COc1cscc1C=O 432, C-H in C 438
Formed: C-C in Cc1cscc1C=O 451, O-H in CO 438
ΔH = 870 - 889 = -19 kJ/mol

COc1cscc1N + O → COc1cscc1O + N
Broken: C-N in COc1cscc1N 445, O-H in O 496
Formed: C-O in COc1cscc1O 474, N-H in N 449
ΔH = 941 - 923 = 18 kJ/mol

COc1cscc1SC + N → CN + CSc1cscc1O
Broken: C-O in COc1cscc1SC 249, N-H in N 449
Formed: C-N in CN 352, O-H in CSc1cscc1O 350
ΔH = 698 - 702 = -4 kJ/mol

CS(=O)(=O)c1ccsc1 + Br → CS(=O)(=O)c1cscc1Br + [H][H]
Broken: C-H in CS(=O)(=O)c1ccsc1 490, Br-H in Br 365
Formed: C-Br in CS(=O)(=O)c1cscc1Br 348, H-H in [H][H] 435
ΔH = 855 - 783 = 72 kJ/mol